Calculated positions (Å) and forces (eV/Å, ±0.009), distorted molecules. Atoms in the order of the SMILES, hydrogens last

C=C[C@@H](CC#N)N/C=C\Cl

Energy above the relaxed shape: 2.18 eV

atom,x (Å),y (Å),z (Å),Fx (eV/Å),Fy (eV/Å),Fz (eV/Å)
C1,1.95,1.77,0.21,-0.08,0.00,0.00
C2,1.76,0.54,-0.28,-0.27,0.27,0.13
C3,0.42,-0.10,-0.48,1.56,-2.48,-3.03
C4,0.43,-1.54,0.08,-0.06,0.01,0.17
C5,1.38,-2.40,-0.61,0.02,0.03,-0.01
N6,2.15,-3.04,-1.19,-0.03,0.02,0.03
N7,-0.68,0.62,-0.20,2.47,5.40,10.61
C8,-1.94,0.38,-0.26,-3.44,-1.91,-3.12
C9,-3.02,0.53,0.51,0.40,0.15,0.36
Cl10,-2.88,1.08,2.14,0.08,0.06,0.09
H11,1.12,2.40,0.48,-0.02,0.01,-0.01
H12,2.95,2.16,0.33,-0.01,0.00,0.01
H13,2.61,-0.06,-0.56,-0.10,-0.06,0.00
H14,0.23,-0.18,-1.56,1.04,-0.81,-0.72
H15,-0.57,-1.98,-0.01,0.00,-0.01,-0.01
H16,0.68,-1.52,1.15,-0.02,-0.01,0.04
H17,-0.53,0.87,1.08,-0.42,-0.28,-4.15
H18,-2.08,0.04,-1.28,-1.23,-0.36,-0.35
H19,-4.03,0.36,0.17,0.12,-0.02,-0.05

Bond to hydrogen, length, relaxed length, force on H away from its neighbour:
C1–H11 1.08 1.08 0.02
C1–H12 1.08 1.08 -0.01
C2–H13 1.08 1.08 -0.05
C3–H14 1.10 1.10 0.59
C4–H15 1.10 1.10 0.00
C4–H16 1.10 1.10 0.03
N7–H17 1.31 1.01 -4.15
C8–H18 1.08 1.08 0.60
C9–H19 1.08 1.08 -0.09

CC(=S)[C@@H]1CO1

Energy above the relaxed shape: 5.43 eV

atom,x (Å),y (Å),z (Å),Fx (eV/Å),Fy (eV/Å),Fz (eV/Å)
C1,0.54,0.17,-1.48,6.68,6.25,-1.79
C2,-0.57,0.15,-0.80,-10.56,-4.44,3.84
S3,-2.15,0.13,-1.63,2.81,0.68,1.69
C4,-0.67,-0.57,0.66,9.40,5.77,-0.56
C5,0.13,0.37,1.83,1.72,-2.57,-13.17
O6,0.77,-1.14,1.12,-4.02,4.02,0.36
H7,1.23,1.12,-0.74,-1.29,-2.28,-2.05
H8,1.24,-0.57,-1.48,1.76,-2.65,0.69
H9,0.51,0.58,-2.49,-0.34,0.16,0.10
H10,-1.46,-1.09,0.91,-3.70,-2.60,1.04
H11,0.47,1.28,1.32,0.32,-0.58,1.09
H12,-0.20,0.13,2.65,-2.78,-1.76,8.77

Bond to hydrogen, length, relaxed length, force on H away from its neighbour:
C1–H7 1.39 1.09 -3.30
C1–H8 1.02 1.09 3.13
C1–H9 1.09 1.09 -0.02
C4–H10 0.98 1.09 4.64
C5–H11 1.10 1.08 -0.89
C5–H12 0.92 1.08 9.31

C=C[C@@H](OC/C=C\CC(C)=O)C1CC1

Energy above the relaxed shape: 0.61 eV

atom,x (Å),y (Å),z (Å),Fx (eV/Å),Fy (eV/Å),Fz (eV/Å)
C1,1.47,0.89,1.75,0.01,-0.03,0.00
C2,0.26,0.93,1.18,0.02,-0.02,-0.02
C3,-0.59,-0.27,0.87,0.34,-0.13,-0.39
O4,0.13,-1.49,0.94,0.54,-1.06,0.18
C5,1.08,-1.82,-0.13,-3.99,9.02,-2.36
C6,0.30,-1.81,-1.47,0.72,-1.00,0.68
C7,0.33,-0.90,-2.45,0.13,0.04,0.28
C8,1.10,0.38,-2.44,0.05,-0.01,-0.04
C9,0.22,1.60,-2.26,-0.01,0.00,0.00
C10,0.94,2.92,-2.14,0.03,-0.02,-0.01
O11,-0.99,1.52,-2.19,-0.02,0.01,0.00
C12,-1.74,-0.35,1.84,0.04,-0.08,0.03
C13,-2.47,-1.64,2.05,0.02,-0.01,0.01
C14,-1.59,-1.08,3.14,-0.05,0.02,0.00
H15,2.01,1.80,1.98,0.00,0.01,0.00
H16,1.93,-0.05,2.00,-0.01,0.01,0.00
H17,-0.19,1.89,0.95,-0.01,0.03,0.00
H18,-1.00,-0.14,-0.14,0.00,0.03,0.01
H19,1.79,-0.94,-0.18,-0.26,-1.43,0.17
H20,1.51,-2.66,0.07,2.61,-5.44,1.50
H21,-0.34,-2.67,-1.59,-0.09,0.02,-0.12
H22,-0.28,-1.07,-3.33,-0.10,0.03,0.09
H23,1.64,0.52,-3.38,0.01,0.01,0.00
H24,1.86,0.41,-1.65,0.02,-0.01,0.02
H25,0.22,3.74,-2.18,-0.01,0.01,0.00
H26,1.68,3.03,-2.93,-0.01,0.00,0.00
H27,1.47,2.95,-1.19,0.00,0.00,0.01
H28,-2.34,0.55,1.86,0.01,0.01,-0.01
H29,-2.10,-2.51,1.53,0.01,0.00,0.00
H30,-3.54,-1.60,2.20,-0.02,0.00,0.00
H31,-2.06,-0.66,4.01,0.01,-0.01,-0.01
H32,-0.65,-1.58,3.31,0.01,0.00,-0.01

Bond to hydrogen, length, relaxed length, force on H away from its neighbour:
C1–H15 1.08 1.08 0.01
C1–H16 1.08 1.08 -0.01
C2–H17 1.08 1.08 0.03
C3–H18 1.10 1.10 -0.01
C5–H19 1.13 1.09 -1.28
C5–H20 0.96 1.09 6.21
C6–H21 1.08 1.08 0.05
C7–H22 1.08 1.08 -0.02
C8–H23 1.09 1.09 0.01
C8–H24 1.10 1.10 0.03
C10–H25 1.09 1.09 0.01
C10–H26 1.09 1.09 -0.01
C10–H27 1.09 1.09 0.01
C12–H28 1.08 1.08 0.00
C13–H29 1.08 1.08 0.00
C13–H30 1.08 1.08 0.02
C14–H31 1.07 1.07 -0.02
C14–H32 1.08 1.08 0.01

C#CC/C(Cc1ccc(C#N)cc1)=N/C

Energy above the relaxed shape: 6.29 eV

atom,x (Å),y (Å),z (Å),Fx (eV/Å),Fy (eV/Å),Fz (eV/Å)
C1,2.33,1.95,-2.42,-0.53,-1.39,0.20
C2,1.97,0.84,-2.12,0.38,-0.88,1.13
C3,1.64,-0.45,-1.50,-1.62,-2.56,-4.18
C4,1.71,-0.58,-0.08,1.11,-2.14,5.59
C5,0.96,0.51,0.80,0.07,0.92,-12.96
C6,-0.45,0.38,0.48,-5.94,2.31,-1.43
C7,-1.36,-0.61,0.94,11.47,-1.84,2.89
C8,-2.60,-0.80,0.78,1.23,14.39,-8.64
C9,-3.27,0.16,-0.17,8.92,0.48,3.73
C10,-4.53,0.00,-0.36,-8.99,-0.46,-2.34
N11,-5.68,-0.08,-0.63,1.88,-0.01,0.62
C12,-2.48,1.32,-0.61,-7.36,-3.15,-0.72
C13,-1.24,1.38,-0.27,9.13,2.36,-0.58
N14,2.33,-1.64,0.48,-0.60,3.14,-1.36
C15,2.49,-1.70,1.96,1.16,2.04,-1.56
H16,2.60,2.81,-2.90,0.52,1.76,-0.70
H17,2.22,-1.37,-1.90,-0.34,1.80,0.31
H18,0.58,-0.74,-1.95,1.64,0.70,1.29
H19,1.34,1.45,0.26,-0.57,-0.89,1.59
H20,1.09,0.45,1.70,1.97,-0.36,9.89
H21,-0.62,-1.41,1.46,-2.40,1.17,-0.54
H22,-3.04,-1.49,1.02,-8.49,-13.30,5.03
H23,-3.13,1.93,-1.24,1.23,0.47,0.18
H24,-0.55,2.26,-0.82,-1.88,-2.11,1.74
H25,1.89,-0.93,2.44,0.35,-0.11,0.41
H26,3.60,-1.62,2.27,-1.74,-0.11,-0.68
H27,2.11,-2.62,2.18,-0.60,-2.25,1.07

Bond to hydrogen, length, relaxed length, force on H away from its neighbour:
C1–H16 1.02 1.06 1.95
C3–H17 1.16 1.08 -1.71
C3–H18 1.19 1.10 -2.12
C5–H19 1.15 1.09 -1.66
C5–H20 0.91 1.08 10.07
C7–H21 1.21 1.08 -2.48
C8–H22 0.85 1.07 16.56
C12–H23 1.09 1.08 -0.57
C13–H24 1.25 1.09 -3.30
C15–H25 1.09 1.10 -0.09
C15–H26 1.16 1.08 -1.86
C15–H27 1.02 1.09 2.49

C=C[C@@H](OC(C)=N)[N+](=O)[O-]

Energy above the relaxed shape: 0.85 eV

atom,x (Å),y (Å),z (Å),Fx (eV/Å),Fy (eV/Å),Fz (eV/Å)
C1,1.30,-2.16,1.04,1.63,0.53,-1.04
C2,0.00,-1.93,1.00,-1.26,0.59,0.20
C3,-0.65,-0.62,0.49,3.33,-4.46,-0.55
O4,0.38,0.11,0.03,-0.20,3.10,-1.20
C5,0.00,1.44,-0.25,-1.08,0.46,0.34
C6,1.10,2.16,-0.94,-0.93,2.59,-1.00
N7,-1.17,1.87,0.08,2.18,-4.20,0.42
N8,-1.58,-1.04,-0.56,-1.52,0.64,-2.15
O9,-2.64,-1.54,-0.21,0.56,-0.05,0.36
O10,-1.28,-0.82,-1.73,0.11,-0.27,0.82
H11,2.04,-1.41,0.58,-1.18,-1.34,1.02
H12,1.64,-3.14,1.39,-0.02,0.71,-0.14
H13,-0.72,-2.65,1.36,-0.06,-0.14,0.07
H14,-1.17,-0.17,1.22,-2.32,1.75,2.56
H15,0.78,3.29,-1.16,0.70,-2.46,0.66
H16,2.01,2.17,-0.35,0.20,-0.08,0.12
H17,1.31,1.72,-1.92,0.00,-0.15,0.32
H18,-1.33,2.80,-0.12,-0.15,2.78,-0.81

Bond to hydrogen, length, relaxed length, force on H away from its neighbour:
C1–H11 1.15 1.08 -2.04
C1–H12 1.09 1.09 -0.69
C2–H13 1.08 1.09 0.16
C3–H14 1.00 1.09 3.85
C6–H15 1.19 1.08 -2.64
C6–H16 1.08 1.09 0.23
C6–H17 1.09 1.09 -0.23
N7–H18 0.96 1.01 2.87

CC(=O)CCS(=O)(=O)O

Energy above the relaxed shape: 1.14 eV

atom,x (Å),y (Å),z (Å),Fx (eV/Å),Fy (eV/Å),Fz (eV/Å)
C1,-2.16,-1.38,-0.22,0.93,3.28,-6.41
C2,-1.05,-0.48,0.26,-2.92,-1.55,-4.78
O3,-0.80,-0.50,1.38,1.98,0.36,5.88
C4,-0.45,0.34,-0.78,5.04,0.55,0.55
C5,0.76,1.26,-0.23,-2.05,0.28,-1.14
S6,2.14,0.37,0.41,0.14,-1.22,-1.27
O7,3.31,1.19,0.30,-0.54,-0.25,0.39
O8,2.14,-0.95,-0.18,-0.12,1.24,0.53
O9,1.72,0.30,1.88,2.31,0.83,1.36
H10,-2.93,-0.74,-0.87,1.35,-1.16,1.56
H11,-2.61,-1.77,0.56,-2.20,-2.40,3.47
H12,-1.77,-2.06,-1.02,-0.33,0.11,1.15
H13,-1.18,0.91,-1.23,-1.31,1.24,-1.09
H14,0.09,-0.30,-1.51,-0.80,-0.05,0.08
H15,0.35,1.98,0.50,0.59,-0.37,-0.04
H16,1.22,1.83,-1.04,-0.33,0.00,-0.19
H17,0.91,-0.15,2.01,-1.74,-0.88,-0.05

Bond to hydrogen, length, relaxed length, force on H away from its neighbour:
C1–H10 1.19 1.09 -2.34
C1–H11 0.98 1.09 4.72
C1–H12 1.12 1.09 -1.00
C4–H13 1.03 1.10 2.09
C4–H14 1.11 1.09 -0.41
C5–H15 1.10 1.09 -0.49
C5–H16 1.09 1.09 0.00
O9–H17 0.94 0.98 1.92

CO/C=C\C=C\COC

Energy above the relaxed shape: 4.36 eV

atom,x (Å),y (Å),z (Å),Fx (eV/Å),Fy (eV/Å),Fz (eV/Å)
C1,1.78,-0.80,3.53,4.09,4.41,-4.49
O2,1.19,-0.46,2.23,-0.43,-0.32,0.91
C3,0.22,0.55,2.33,3.70,-3.24,5.80
C4,-0.26,0.98,1.26,-4.27,2.64,-6.27
C5,0.06,0.43,-0.14,-14.10,11.77,-0.29
C6,-0.49,1.13,-1.31,1.90,-3.50,6.87
C7,-0.15,0.62,-2.58,3.62,-1.06,-1.93
O8,-1.15,0.02,-3.27,-0.99,4.86,-3.54
C9,-1.67,-1.08,-2.86,2.31,-6.91,4.01
H10,2.46,0.11,3.73,-1.28,-0.98,0.53
H11,2.56,-1.49,3.32,-0.07,-1.60,0.08
H12,1.10,-0.94,4.23,-2.72,-1.13,3.07
H13,0.07,0.78,3.42,-0.40,0.38,-1.52
H14,-1.10,1.75,1.29,1.25,-1.03,0.05
H15,0.82,0.02,-0.18,12.74,-8.04,-1.20
H16,-1.27,1.80,-1.09,-0.90,0.81,-0.33
H17,0.21,1.41,-3.22,-0.03,0.43,-0.45
H18,0.81,-0.09,-2.53,-1.85,0.95,0.25
H19,-2.46,-1.55,-3.42,-0.05,0.59,-0.70
H20,-0.66,-1.83,-2.89,-2.65,0.56,0.23
H21,-1.97,-1.14,-1.76,0.12,0.41,-1.07

Bond to hydrogen, length, relaxed length, force on H away from its neighbour:
C1–H10 1.15 1.10 -1.44
C1–H11 1.06 1.08 0.97
C1–H12 0.99 1.09 4.22
C3–H13 1.12 1.08 -1.34
C4–H14 1.14 1.08 -1.62
C5–H15 0.86 1.09 15.07
C6–H16 1.05 1.08 1.11
C7–H17 1.08 1.09 0.57
C7–H18 1.20 1.09 -2.04
C9–H19 1.08 1.08 0.14
C9–H20 1.26 1.09 -2.47
C9–H21 1.14 1.09 -1.08

CC(=O)N[C@@H](O)/C=C/C1CC1

Energy above the relaxed shape: 7.70 eV

atom,x (Å),y (Å),z (Å),Fx (eV/Å),Fy (eV/Å),Fz (eV/Å)
C1,-3.27,2.60,-0.87,-6.37,-8.00,-0.27
C2,-2.91,0.95,-0.69,5.00,9.28,-0.41
O3,-3.71,0.16,-0.45,-4.22,-4.73,0.46
N4,-1.54,0.74,-0.59,-1.51,5.95,-1.60
C5,-1.24,-0.54,-0.55,6.46,-4.11,4.23
O6,-1.53,-1.41,-1.52,-7.32,-0.26,-1.81
C7,0.35,-0.48,-0.64,3.52,-2.33,2.87
C8,1.24,-0.84,0.57,-2.93,1.45,-5.84
C9,2.74,-0.95,0.43,-4.40,2.17,4.44
C10,3.49,-1.77,1.33,-13.02,4.75,8.71
C11,3.49,-0.27,1.75,4.07,-2.35,-7.51
H12,-3.94,2.65,-1.77,0.31,0.06,1.02
H13,-2.55,3.18,-1.00,6.34,4.56,-0.79
H14,-3.82,2.74,0.04,-0.43,0.60,0.28
H15,-0.74,1.52,-0.70,-3.05,-2.51,0.07
H16,-1.62,-1.04,0.43,0.97,1.00,-1.03
H17,-2.77,-1.32,-1.39,4.99,-0.81,-1.01
H18,0.79,-0.37,-1.79,-1.11,-0.33,3.15
H19,0.65,-0.86,1.48,0.45,-0.34,0.29
H20,2.95,-0.76,-0.53,1.73,0.78,-2.98
H21,2.77,-2.41,2.01,2.07,0.88,-1.36
H22,4.21,-2.07,0.96,12.39,-5.81,-5.41
H23,3.09,0.20,2.49,-3.41,1.67,4.18
H24,4.32,0.42,1.38,-0.56,-1.58,0.35

Bond to hydrogen, length, relaxed length, force on H away from its neighbour:
C1–H12 1.12 1.09 -1.00
C1–H13 0.93 1.09 7.83
C1–H14 1.07 1.09 0.54
N4–H15 1.12 1.01 -3.92
C5–H16 1.16 1.10 -1.61
O6–H17 1.25 0.97 -5.11
C7–H18 1.24 1.08 -3.35
C8–H19 1.08 1.09 0.00
C9–H20 1.00 1.08 3.37
C10–H21 1.18 1.08 -2.53
C10–H22 0.86 1.08 14.67
C11–H23 0.96 1.08 5.44
C11–H24 1.14 1.08 -1.48